Computed conformers of COC(=O)c1ccc[nH]1 (isolated molecules, atoms numbered as in the SMILES, hydrogens last, machine-learned potential, ±0.4 kJ/mol)

conformer	shape	energy above the lowest (kJ/mol)
1	C1-O2-C3-O4 0°; O2-C3-C5-C6 0°	0.0
2	C1-O2-C3-O4 0°; O2-C3-C5-C6 180°	5.2